## Bond strengths of CC(=O)CC(O)CCO (calculated, gas phase, 298.15 K, machine-learned potential, ±2 kJ/mol)

| bond | radicals formed | bond dissociation enthalpy (kJ/mol) |
| --- | --- | --- |
| O-H | CC(=O)CC([O])CCO + [H] | 460.8 |
| O-H | CC(=O)CC(O)CC[O] + [H] | 444.6 |
| C-H | CC(=O)CC(O)[CH]CO + [H] | 423.3 |
| C-H | [CH2]C(=O)CC(O)CCO + [H] | 409.5 |
| C-O | CC(=O)C[CH]CCO + [OH] | 407.1 |
| C-O | [CH2]CC(O)CC(C)=O + [OH] | 402.4 |
| C-H | CC(=O)[CH]C(O)CCO + [H] | 395.1 |
| C-H | CC(=O)C[C](O)CCO + [H] | 393.8 |
| C-H | CC(=O)CC(O)C[CH]O + [H] | 390.9 |
| C-C | [CH2]C(O)CC(C)=O + [CH2]O | 375.6 |
| C-C | CC(=O)C[CH]O + [CH2]CO | 371.6 |
| C-C | C[C]=O + [CH2]C(O)CCO | 366.3 |
| C-C | [CH3] + O=[C]CC(O)CCO | 361.0 |
| C-C | [CH2]C(C)=O + O[CH]CCO | 346.6 |